**Bonds broken and formed (computed, isolated molecules, 298.15 K, bond dissociation enthalpies in kJ/mol, ±2 kJ/mol)**

O=C(O)C1CCCCO1 + Cl (hydrogen chloride) -> O=C(O)Cl + C1CCOCC1; broken C-C in O=C(O)C1CCCCO1 371, Cl-H in Cl (hydrogen chloride) 431; formed C-Cl in O=C(O)Cl 352, C-H in C1CCOCC1 402; ΔH 802 - 754 = 48 kJ/mol